Calculated dissociation curves (gas phase, molecules kept rigid in the shapes that they have in contact, zero with the same shapes far apart, machine-learned potential, ±0.1 kcal/mol)

**N/C=C/P and O=c1cc[nH]c(=O)[nH]1 (uracil), N···H**

distance (Å): energy (kcal/mol)
1.61: -5.5
1.81: -9.9
2.01: -10.9
2.21: -10.3
2.41: -9.2
2.71: -7.2
3.01: -5.4
3.51: -3.3
4.01: -2.1
5.01: -0.9
6.01: -0.4
8.01: -0.1

**CBCP(C)C and Br (hydrogen bromide), P···Br**

3.37: -3.8
3.57: -6.1
3.77: -6.7
3.97: -6.3
4.17: -5.6
4.47: -4.4
4.77: -3.4
5.27: -2.1
5.77: -1.3
6.77: -0.6
7.77: -0.2
9.77: -0.1

**CCCCC (pentane) and CCl (chloromethane), C···Cl**

3.50: -0.9
3.70: -2.0
3.90: -2.2
4.10: -2.1
4.30: -1.8
4.60: -1.4
4.90: -1.0
5.40: -0.6
5.90: -0.3
6.90: -0.1
7.90: -0.1
9.90: 0.0